# Isomers, computed (isolated molecules, 298.15 K, from a machine-learned potential, ±0.013 eV)

## C12H18F3N5O2

isomer: relative enthalpy (eV)
- C[C@H]1CCN(C(F)(F)F)[C@H](NC(=O)Nc2ncno2)[C@H](C)C1: 0.000
- C[C@H]1CCN(C(F)(F)F)[C@@H](NC(=O)Nc2ncno2)[C@H](C)C1: 0.024
- C[C@H]1CCN(C(F)(F)F)[C@@H](NC(=O)Nc2ncno2)[C@@H](C)C1: 0.071
- C[C@H]1CCN(C(F)(F)F)[C@H](NC(=O)Nc2ncno2)[C@@H](C)C1: 0.165

## C12H18F3N3O4S2

- CN[C@H]1CCSC[C@@H](S(=O)(=O)Nc2cocn2)C[C@H]1OC(F)(F)F: 0.000
- CN[C@H]1CCSC[C@@H](S(=O)(=O)Nc2cocn2)C[C@@H]1OC(F)(F)F: 0.064
- CN[C@H]1CCSC[C@H](S(=O)(=O)Nc2cocn2)C[C@H]1OC(F)(F)F: 0.066
- CN[C@H]1CCSC[C@H](S(=O)(=O)Nc2cocn2)C[C@@H]1OC(F)(F)F: 0.115

## C6H9F3OSi

- C=C[C@H]([SiH3])O/C=C/C(F)(F)F: 0.000
- C=C[C@H]([SiH3])O/C=C\C(F)(F)F: 0.098

## C14H19NO

- CCO[C@H]1CC[C@H](/C=C/c2ccccc2)N1: 0.000
- CCO[C@H]1CC[C@@H](/C=C/c2ccccc2)N1: 0.011
- CCO[C@H]1CC[C@@H](/C=C\c2ccccc2)N1: 0.073
- CCO[C@H]1CC[C@H](/C=C\c2ccccc2)N1: 0.082